Conformers (calculated, gas phase, atoms numbered as in the SMILES, hydrogens last, ±0.4 kJ/mol)

CC(C)(C)N1CN[C@@H]2[C@@H](C[C@@H]3CCCS[C@H]32)C1:

| conformer | shape | energy above the lowest (kJ/mol) |
| --- | --- | --- |
| 1 | C1-C2-N5-C6 76° | 0.0 |
| 2 | C1-C2-N5-C6 -58° | 3.7 |
| 3 | C1-C2-N5-C6 60° | 13.6 |
| 4 | C1-C2-N5-C6 49° | 14.9 |
| 5 | C1-C2-N5-C6 58° | 16.0 |

CC(=O)O/N=C/Nc1nnn[nH]1:

| conformer | shape | energy above the lowest (kJ/mol) |
| --- | --- | --- |
| 1 | C1-C2-O4-N5 180°; C2-O4-N5-C6 179°; N5-C6-N7-C8 0°; C6-N7-C8-N9 -180°; hydrogen bond N12-H···N5 2.13 Å | 0.0 |
| 2 | C1-C2-O4-N5 0°; C2-O4-N5-C6 180°; N5-C6-N7-C8 0°; C6-N7-C8-N9 -180°; hydrogen bond N12-H···N5 2.18 Å | 12.8 |
| 3 | C1-C2-O4-N5 -180°; C2-O4-N5-C6 179°; N5-C6-N7-C8 -180°; C6-N7-C8-N9 0° | 28.3 |
| 4 | C1-C2-O4-N5 -180°; C2-O4-N5-C6 -179°; N5-C6-N7-C8 180°; C6-N7-C8-N9 0° | 29.1 |